Bond lengths and angles, computed (isolated molecules, atoms numbered as in the SMILES, hydrogens last)

CO/C(CCC(=O)O)=N/CF

{"bond": "C1-O2", "length_angstrom": 1.429}
{"bond": "O2-C3", "length_angstrom": 1.342}
{"bond": "C3-C4", "length_angstrom": 1.506}
{"bond": "C4-C5", "length_angstrom": 1.519}
{"bond": "C5-C6", "length_angstrom": 1.502}
{"bond": "C6=O7", "length_angstrom": 1.204}
{"bond": "C6-O8", "length_angstrom": 1.347}
{"bond": "C3=N9", "length_angstrom": 1.270}
{"bond": "N9-C10", "length_angstrom": 1.427}
{"bond": "C10-F11", "length_angstrom": 1.396}

{"angle": "C1-O2-C3", "value_degrees": 115.7}
{"angle": "O2-C3-C4", "value_degrees": 111.2}
{"angle": "O2-C3-N9", "value_degrees": 120.2}
{"angle": "C4-C3-N9", "value_degrees": 128.6}
{"angle": "C3-C4-C5", "value_degrees": 113.4}
{"angle": "C4-C5-C6", "value_degrees": 111.7}
{"angle": "C5-C6-O7", "value_degrees": 125.4}
{"angle": "C5-C6-O8", "value_degrees": 111.8}
{"angle": "O7-C6-O8", "value_degrees": 122.7}
{"angle": "C3-N9-C10", "value_degrees": 118.0}
{"angle": "N9-C10-F11", "value_degrees": 112.1}

CO/C(CCC(=O)O)=N\CF

{"bond": "C1-O2", "length_angstrom": 1.426}
{"bond": "O2-C3", "length_angstrom": 1.356}
{"bond": "C3-C4", "length_angstrom": 1.508}
{"bond": "C4-C5", "length_angstrom": 1.517}
{"bond": "C5-C6", "length_angstrom": 1.503}
{"bond": "C6=O7", "length_angstrom": 1.206}
{"bond": "C6-O8", "length_angstrom": 1.343}
{"bond": "C3=N9", "length_angstrom": 1.265}
{"bond": "N9-C10", "length_angstrom": 1.427}
{"bond": "C10-F11", "length_angstrom": 1.378}

{"angle": "C1-O2-C3", "value_degrees": 119.7}
{"angle": "O2-C3-C4", "value_degrees": 120.4}
{"angle": "O2-C3-N9", "value_degrees": 119.9}
{"angle": "C4-C3-N9", "value_degrees": 119.7}
{"angle": "C3-C4-C5", "value_degrees": 110.8}
{"angle": "C4-C5-C6", "value_degrees": 110.4}
{"angle": "C5-C6-O7", "value_degrees": 125.2}
{"angle": "C5-C6-O8", "value_degrees": 112.1}
{"angle": "O7-C6-O8", "value_degrees": 122.7}
{"angle": "C3-N9-C10", "value_degrees": 117.6}
{"angle": "N9-C10-F11", "value_degrees": 108.4}

CO/C(CCC(=O)O)=N/Cc1ccccc1

{"bond": "C1-O2", "length_angstrom": 1.425}
{"bond": "O2-C3", "length_angstrom": 1.353}
{"bond": "C3-C4", "length_angstrom": 1.506}
{"bond": "C4-C5", "length_angstrom": 1.538}
{"bond": "C5-C6", "length_angstrom": 1.504}
{"bond": "C6=O7", "length_angstrom": 1.206}
{"bond": "C6-O8", "length_angstrom": 1.342}
{"bond": "C3=N9", "length_angstrom": 1.265}
{"bond": "N9-C10", "length_angstrom": 1.451}
{"bond": "C10-C11", "length_angstrom": 1.512}
{"bond": "C11:C12", "length_angstrom": 1.395}
{"bond": "C12:C13", "length_angstrom": 1.390}
{"bond": "C13:C14", "length_angstrom": 1.392}
{"bond": "C14:C15", "length_angstrom": 1.390}
{"bond": "C15:C16", "length_angstrom": 1.393}
{"bond": "C16:C11", "length_angstrom": 1.393}

{"angle": "C1-O2-C3", "value_degrees": 115.7}
{"angle": "O2-C3-C4", "value_degrees": 109.0}
{"angle": "O2-C3-N9", "value_degrees": 120.1}
{"angle": "C4-C3-N9", "value_degrees": 130.9}
{"angle": "C3-C4-C5", "value_degrees": 111.7}
{"angle": "C4-C5-C6", "value_degrees": 109.6}
{"angle": "C5-C6-O7", "value_degrees": 124.1}
{"angle": "C5-C6-O8", "value_degrees": 112.6}
{"angle": "O7-C6-O8", "value_degrees": 123.2}
{"angle": "C3-N9-C10", "value_degrees": 121.3}
{"angle": "N9-C10-C11", "value_degrees": 110.5}
{"angle": "C10-C11-C12", "value_degrees": 120.8}
{"angle": "C10-C11-C16", "value_degrees": 120.2}
{"angle": "C12-C11-C16", "value_degrees": 119.0}

CO/C(CCC(C)=O)=N/CBr

{"bond": "C1-O2", "length_angstrom": 1.429}
{"bond": "O2-C3", "length_angstrom": 1.344}
{"bond": "C3-C4", "length_angstrom": 1.503}
{"bond": "C4-C5", "length_angstrom": 1.521}
{"bond": "C5-C6", "length_angstrom": 1.513}
{"bond": "C6-C7", "length_angstrom": 1.505}
{"bond": "C6=O8", "length_angstrom": 1.212}
{"bond": "C3=N9", "length_angstrom": 1.271}
{"bond": "N9-C10", "length_angstrom": 1.423}
{"bond": "C10-Br11", "length_angstrom": 1.978}

{"angle": "C1-O2-C3", "value_degrees": 115.8}
{"angle": "O2-C3-C4", "value_degrees": 110.6}
{"angle": "O2-C3-N9", "value_degrees": 119.7}
{"angle": "C4-C3-N9", "value_degrees": 129.7}
{"angle": "C3-C4-C5", "value_degrees": 112.6}
{"angle": "C4-C5-C6", "value_degrees": 112.4}
{"angle": "C5-C6-C7", "value_degrees": 116.5}
{"angle": "C5-C6-O8", "value_degrees": 121.4}
{"angle": "C7-C6-O8", "value_degrees": 122.1}
{"angle": "C3-N9-C10", "value_degrees": 118.9}
{"angle": "N9-C10-Br11", "value_degrees": 112.6}

CO/C(CCC(C)=O)=N/CCC#N

{"bond": "C1-O2", "length_angstrom": 1.426}
{"bond": "O2-C3", "length_angstrom": 1.350}
{"bond": "C3-C4", "length_angstrom": 1.506}
{"bond": "C4-C5", "length_angstrom": 1.531}
{"bond": "C5-C6", "length_angstrom": 1.516}
{"bond": "C6-C7", "length_angstrom": 1.502}
{"bond": "C6=O8", "length_angstrom": 1.213}
{"bond": "C3=N9", "length_angstrom": 1.268}
{"bond": "N9-C10", "length_angstrom": 1.445}
{"bond": "C10-C11", "length_angstrom": 1.533}
{"bond": "C11-C12", "length_angstrom": 1.463}
{"bond": "C12#N13", "length_angstrom": 1.156}

{"angle": "C1-O2-C3", "value_degrees": 115.9}
{"angle": "O2-C3-C4", "value_degrees": 109.1}
{"angle": "O2-C3-N9", "value_degrees": 119.8}
{"angle": "C4-C3-N9", "value_degrees": 131.1}
{"angle": "C3-C4-C5", "value_degrees": 112.5}
{"angle": "C4-C5-C6", "value_degrees": 114.4}
{"angle": "C5-C6-C7", "value_degrees": 115.9}
{"angle": "C5-C6-O8", "value_degrees": 122.0}
{"angle": "C7-C6-O8", "value_degrees": 122.1}
{"angle": "C3-N9-C10", "value_degrees": 120.4}
{"angle": "N9-C10-C11", "value_degrees": 108.3}
{"angle": "C10-C11-C12", "value_degrees": 110.9}
{"angle": "C11-C12-N13", "value_degrees": 177.9}

CO/C(CCC(C)=O)=N/CN

{"bond": "C1-O2", "length_angstrom": 1.425}
{"bond": "O2-C3", "length_angstrom": 1.357}
{"bond": "C3-C4", "length_angstrom": 1.509}
{"bond": "C4-C5", "length_angstrom": 1.522}
{"bond": "C5-C6", "length_angstrom": 1.512}
{"bond": "C6-C7", "length_angstrom": 1.504}
{"bond": "C6=O8", "length_angstrom": 1.213}
{"bond": "C3=N9", "length_angstrom": 1.264}
{"bond": "N9-C10", "length_angstrom": 1.460}
{"bond": "C10-N11", "length_angstrom": 1.446}

{"angle": "C1-O2-C3", "value_degrees": 115.4}
{"angle": "O2-C3-C4", "value_degrees": 109.4}
{"angle": "O2-C3-N9", "value_degrees": 120.0}
{"angle": "C4-C3-N9", "value_degrees": 130.6}
{"angle": "C3-C4-C5", "value_degrees": 112.5}
{"angle": "C4-C5-C6", "value_degrees": 113.0}
{"angle": "C5-C6-C7", "value_degrees": 116.4}
{"angle": "C5-C6-O8", "value_degrees": 121.7}
{"angle": "C7-C6-O8", "value_degrees": 121.9}
{"angle": "C3-N9-C10", "value_degrees": 120.5}
{"angle": "N9-C10-N11", "value_degrees": 113.2}